# Conformers of COCCOCOCC(C)=O, calculated (isolated molecules, atoms numbered as in the SMILES, hydrogens last, machine-learned potential, ±0.1 kcal/mol)

{"conformer": "1", "shape": "C1-O2-C3-C4 -173°; O2-C3-C4-O5 72°; C3-C4-O5-C6 -129°; C4-O5-C6-O7 65°; O5-C6-O7-C8 65°", "relative_energy_kcal_per_mol": 0.00}
{"conformer": "2", "shape": "C1-O2-C3-C4 -177°; O2-C3-C4-O5 71°; C3-C4-O5-C6 -159°; C4-O5-C6-O7 65°; O5-C6-O7-C8 57°", "relative_energy_kcal_per_mol": 1.53}
{"conformer": "3", "shape": "C1-O2-C3-C4 -62°; O2-C3-C4-O5 -48°; C3-C4-O5-C6 -71°; C4-O5-C6-O7 77°; O5-C6-O7-C8 67°", "relative_energy_kcal_per_mol": 1.79}
{"conformer": "4", "shape": "C1-O2-C3-C4 176°; O2-C3-C4-O5 -59°; C3-C4-O5-C6 -68°; C4-O5-C6-O7 79°; O5-C6-O7-C8 61°", "relative_energy_kcal_per_mol": 2.42}
{"conformer": "5", "shape": "C1-O2-C3-C4 168°; O2-C3-C4-O5 -83°; C3-C4-O5-C6 61°; C4-O5-C6-O7 -88°; O5-C6-O7-C8 -66°", "relative_energy_kcal_per_mol": 2.86}